## Electron affinities of radicals (computed, isolated molecules, 298.15 K, machine-learned potential, ±2 kJ/mol)

| radical | anion | electron affinity (kJ/mol) |
| --- | --- | --- |
| [O]c1c[nH]c(C2CC2)n1 | [O-]c1c[nH]c(C2CC2)n1 | 145 |
| OC1=C[N]C(C2CC2)=N1 | Oc1c[n-]c(C2CC2)n1 | 200 |